**Calculated bonds broken and formed (isolated molecules, 298.15 K, bond dissociation enthalpies in kJ/mol, from a machine-learned potential, ±2 kJ/mol)**

N#CCNC(=O)C(N)C#N + hydrogen ([H][H]) → N#CCNC=O + N#CCN
Broken: C-C in N#CCNC(=O)C(N)C#N 296.0, H-H in hydrogen ([H][H]) 435.4
Formed: C-H in N#CCNC=O 398.4, C-H in N#CCN 350.9
ΔH = 731.4 - 749.3 = -17.9 kJ/mol